A relaxed molecule: computed positions (Å); atoms in the order of the SMILES, hydrogens last

C[C@@H](C#N)Cc1ccncc1

Bonds of each atom but hydrogen, with their lengths:
C1: C2 1.53, H12 1.09, H13 1.08, H14 1.09
C2: C1 1.53, C3 1.47, C5 1.54, H15 1.09
C3: C2 1.47, N4 1.15
N4: C3 1.15
C5: C2 1.54, C6 1.50, H16 1.09, H17 1.09
C6: C5 1.50, C7 1.39, C11 1.39
C7: C6 1.39, C8 1.38, H18 1.09
C8: C7 1.38, N9 1.34, H19 1.08
N9: C8 1.34, C10 1.33
C10: N9 1.33, C11 1.39, H20 1.09
C11: C6 1.39, C10 1.39, H21 1.07

Triple bond: C3#N4
Aromatic bonds: C6:C7, C6:C11, C7:C8, C8:N9, N9:C10, C10:C11

Angles: C1–C2–C3 110°, C1–C2–C5 111°, C3–C2–C5 110°, C2–C3–N4 178°, C2–C5–C6 113°, C5–C6–C7 122°, C5–C6–C11 121°, C7–C6–C11 117°, C6–C7–C8 120°, C7–C8–N9 124°, C8–N9–C10 117°, N9–C10–C11 124°, C6–C11–C10 119°

C1: at (-2.74, -0.74, -1.21)
C2: at (-1.39, -0.08, -0.91)
C3: at (-1.57, 1.36, -0.68)
N4: at (-1.74, 2.48, -0.48)
C5: at (-0.71, -0.72, 0.31)
C6: at (0.68, -0.21, 0.54)
C7: at (0.93, 0.93, 1.30)
C8: at (2.23, 1.38, 1.45)
N9: at (3.29, 0.78, 0.90)
C10: at (3.05, -0.31, 0.17)
C11: at (1.78, -0.84, -0.04)
H12: at (-2.59, -1.80, -1.42)
H13: at (-3.22, -0.27, -2.06)
H14: at (-3.40, -0.64, -0.35)
H15: at (-0.73, -0.19, -1.77)
H16: at (-1.33, -0.55, 1.19)
H17: at (-0.68, -1.80, 0.14)
H18: at (0.11, 1.47, 1.77)
H19: at (2.44, 2.27, 2.03)
H20: at (3.92, -0.79, -0.27)
H21: at (1.66, -1.73, -0.63)